**Computed enthalpies of isomers (isolated molecules, 298.15 K)**

C10H9NO4S (±1.1 kJ/mol):

isomer: relative enthalpy (kJ/mol)
O=C(/C=C/c1ccc([N+](=O)[O-])cc1)OCS: 0
O=C(/C=C\c1ccc([N+](=O)[O-])cc1)OCS: 19

C17H21FN2OSSi (±1.4 kJ/mol):

C[Si](C)(C)[C@H]1CC[C@@]2(Oc3ncnc4ccccc34)C[C@@]2(F)S1: 0
C[Si](C)(C)[C@H]1CC[C@]2(Oc3ncnc4ccccc34)C[C@]2(F)S1: 5
C[Si](C)(C)[C@H]1CC[C@@]2(Oc3ncnc4ccccc34)C[C@]2(F)S1: 90

C13H14N2O3S3 (±1.3 kJ/mol):

O=C[C@H]1C[C@H](S(=O)(=O)Nc2cc3ccccc3[nH]2)SCS1: 0
O=C[C@H]1C[C@@H](S(=O)(=O)Nc2cc3ccccc3[nH]2)SCS1: 15

C12H18F3N3Si (±1.2 kJ/mol):

C[Si](C)(C)[C@]1(C(F)F)C[C@H](N)c2nccnc2[C@@H]1F: 0
C[Si](C)(C)[C@]1(C(F)F)C[C@@H](N)c2nccnc2[C@@H]1F: 1
C[Si](C)(C)[C@]1(C(F)F)C[C@H](N)c2nccnc2[C@H]1F: 5
C[Si](C)(C)[C@]1(C(F)F)C[C@@H](N)c2nccnc2[C@H]1F: 12

C8H17NS (±0.8 kJ/mol):

CS[C@@H]1CC[C@@H](CN)CC1: 0
CS[C@@H]1CC[C@H](CN)CC1: 3

C10H17BN4O7S (±1.4 kJ/mol):

NC(=O)[C@H]1CC[C@H](B(O)O)[C@H](CO)[C@H]1S(=O)(=O)Nc1nnco1: 0
NC(=O)[C@H]1CC[C@@H](B(O)O)[C@H](CO)[C@H]1S(=O)(=O)Nc1nnco1: 5
NC(=O)[C@H]1CC[C@H](B(O)O)[C@@H](CO)[C@H]1S(=O)(=O)Nc1nnco1: 14
NC(=O)[C@H]1CC[C@@H](B(O)O)[C@H](CO)[C@@H]1S(=O)(=O)Nc1nnco1: 20

C9H17NO4S (±1 kJ/mol):

NS(=O)(=O)[C@H]1COC[C@H]2COCCC[C@@H]21: 0
NS(=O)(=O)[C@H]1COC[C@@H]2COCCC[C@@H]21: 1
NS(=O)(=O)[C@H]1COC[C@H]2COCCC[C@H]21: 5
NS(=O)(=O)[C@H]1COC[C@@H]2COCCC[C@H]21: 17

C12H10FNOS (±3 kJ/mol):

C[S@](=O)c1ncccc1-c1ccc(F)cc1: 0
O=N[C@H](Cc1ccc(F)cc1)c1cccs1: 141